Calculated conformers of CC(C)/C=N/Cc1ccncc1 (gas phase, atoms numbered as in the SMILES, hydrogens last, machine-learned potential, ±0.4 kJ/mol)

conformer,shape,energy above the lowest (kJ/mol)
1,C1-C2-C4-N5 -4°; C4-N5-C6-C7 -125°; N5-C6-C7-C8 -35°,0.00
2,C1-C2-C4-N5 -119°; C4-N5-C6-C7 -124°; N5-C6-C7-C8 -31°,0.46
3,C1-C2-C4-N5 -122°; C4-N5-C6-C7 -120°; N5-C6-C7-C8 97°,2.63